Calculated positions (Å) and forces (eV/Å, ±0.009), distorted molecules. Atoms in the order of the SMILES, hydrogens last

# CSCSC(=O)Cc1ccncc1

Energy above the relaxed shape: 0.279 eV

24
positions, forces
C -1.636 -0.599 1.922 -0.011 0.008 -0.035
S -3.038 -1.518 1.267 -0.065 -0.075 0.207
C -2.203 -2.502 0.019 -0.809 -0.101 -0.090
S -1.648 -1.542 -1.381 2.680 0.009 0.689
C 0.216 -1.535 -0.817 -0.848 -0.112 -0.152
O 0.651 -2.166 0.114 -0.767 0.413 -0.804
C 1.067 -0.581 -1.636 -0.195 -0.044 -0.061
C 1.167 0.724 -0.889 -0.001 0.027 0.047
C 0.342 1.799 -1.200 -0.004 -0.006 0.001
C 0.436 2.961 -0.442 0.021 0.019 0.035
N 1.278 3.114 0.583 -0.026 -0.022 -0.040
C 2.063 2.074 0.873 0.028 -0.019 0.016
C 2.047 0.871 0.179 -0.043 0.021 -0.026
H -1.205 0.044 1.156 0.009 0.010 -0.005
H -2.026 0.022 2.725 0.014 -0.004 -0.002
H -0.879 -1.274 2.313 -0.007 0.013 0.006
H -1.396 -3.090 0.450 0.127 0.110 -0.169
H -2.950 -3.162 -0.414 -0.108 -0.195 0.317
H 0.620 -0.424 -2.618 -0.018 -0.033 0.047
H 2.049 -1.036 -1.753 0.012 -0.008 0.018
H -0.369 1.737 -2.012 -0.005 -0.006 -0.007
H -0.197 3.809 -0.667 -0.005 0.003 -0.008
H 2.742 2.210 1.706 0.002 0.002 0.001
H 2.700 0.061 0.471 0.017 -0.009 0.015

# COC(=O)N1C[C@@H]1CCl

Energy above the relaxed shape: 1.269 eV

17
positions, forces
C -0.657 0.409 -2.884 -2.137 -3.892 -2.180
O -0.065 0.120 -1.701 1.698 -1.504 1.176
C -0.342 0.975 -0.732 3.758 -6.226 1.631
O -1.077 1.820 -0.844 -4.834 6.656 -0.378
N 0.304 0.571 0.432 1.206 3.616 -0.810
C -0.352 0.715 1.711 2.300 -0.915 0.642
C 0.182 -0.602 1.111 -2.642 -1.598 0.817
C 1.387 -1.274 1.633 -2.970 -3.039 -0.635
Cl 0.935 -2.315 3.050 0.382 0.465 -0.672
H -0.360 -0.394 -3.596 0.318 0.785 0.389
H -0.414 1.326 -3.218 0.798 3.097 -1.285
H -1.749 0.278 -2.894 0.135 0.436 0.552
H -1.388 0.932 1.702 -0.816 -0.040 0.006
H 0.267 1.122 2.552 -0.730 -0.145 -1.062
H -0.608 -1.253 0.719 0.335 -0.119 0.394
H 2.089 -0.633 1.869 3.243 3.421 1.913
H 1.854 -1.862 0.877 -0.046 -0.998 -0.497

# N[C@@](O)(CF)Cc1ccc(F)cc1

Energy above the relaxed shape: 1.429 eV

24
positions, forces
N -0.185 -1.997 -0.548 -1.416 3.260 1.539
C 0.021 -0.852 -1.360 -0.531 -0.227 -4.532
O 1.381 -0.464 -1.585 -0.117 -0.338 0.455
C -0.551 -1.247 -2.858 3.320 -2.159 3.900
F 0.281 -2.342 -3.291 -0.897 0.530 0.390
C -0.681 0.410 -0.980 -1.733 -1.983 3.291
C -0.298 0.793 0.425 -1.394 -1.145 1.591
C 0.837 1.503 0.684 0.782 0.864 1.788
C 1.238 1.870 2.009 2.017 0.539 -3.448
C 0.493 1.406 2.985 -1.709 -0.121 3.374
F 0.763 1.695 4.261 0.979 0.547 0.909
C -0.676 0.724 2.880 -2.832 -2.600 -3.303
C -1.083 0.318 1.542 4.000 3.345 1.337
H 0.248 -1.777 0.330 0.112 -0.398 0.576
H 0.241 -2.739 -0.958 1.465 -2.738 -1.270
H 1.789 -1.225 -2.001 0.281 -0.065 -0.114
H -1.532 -1.555 -2.773 -1.968 -0.747 -0.172
H -0.329 -0.517 -3.513 0.272 2.643 -2.072
H -1.777 0.214 -0.959 0.655 0.240 -0.348
H -0.438 1.197 -1.580 0.565 1.791 -2.072
H 1.471 1.794 -0.099 0.589 0.390 -1.020
H 2.163 2.445 2.206 -0.792 -0.457 -0.201
H -1.322 0.417 3.720 0.841 0.395 -0.349
H -1.919 -0.217 1.341 -2.489 -1.565 -0.249

# S=C(COc1ccccc1)OCc1cccs1

Energy above the relaxed shape: 0.295 eV

29
positions, forces
S -0.045 1.517 -3.615 -0.002 0.018 -0.006
C 0.516 0.480 -2.491 -0.004 -0.027 -0.021
C 0.680 -1.004 -2.775 -0.007 0.014 0.024
O 0.818 -1.802 -1.628 0.009 -0.003 -0.004
C -0.258 -1.890 -0.789 -0.001 -0.004 0.020
C -1.500 -1.317 -1.041 -0.004 -0.011 0.005
C -2.522 -1.467 -0.103 0.024 -0.009 0.006
C -2.313 -2.178 1.070 -0.038 0.005 0.012
C -1.066 -2.751 1.307 0.026 0.004 -0.025
C -0.041 -2.610 0.385 0.013 0.002 -0.012
O 0.900 0.768 -1.263 0.007 0.022 0.027
C 0.680 2.109 -0.774 -0.070 -0.076 -0.004
C 0.855 2.081 0.699 -0.098 -0.119 0.353
C 1.777 2.764 1.441 -0.136 -0.160 0.409
C 1.649 2.522 2.836 -1.245 -1.129 0.953
C 0.607 1.624 3.193 2.515 2.762 -6.050
S -0.172 1.130 1.699 0.052 -0.036 0.759
H -0.153 -1.322 -3.402 -0.008 -0.004 -0.007
H 1.602 -1.136 -3.339 0.010 -0.005 -0.010
H -1.690 -0.753 -1.942 0.000 0.004 -0.005
H -3.484 -1.017 -0.300 -0.015 0.006 -0.005
H -3.110 -2.287 1.791 0.012 0.005 -0.014
H -0.888 -3.308 2.215 -0.002 -0.010 0.016
H 0.936 -3.041 0.554 -0.016 0.009 0.003
H -0.322 2.411 -1.079 0.008 0.007 0.008
H 1.398 2.781 -1.240 0.018 0.019 0.004
H 2.519 3.414 1.001 0.009 0.005 0.048
H 2.280 2.963 3.590 0.088 0.072 -0.032
H 0.321 1.285 4.078 -1.144 -1.363 3.552